# Enthalpies of isomers, computed (isolated molecules, 298.15 K)

## C12H23N5O3S (±1.3 kJ/mol)

{"isomer": "COc1nnc([C@H](O)CS[C@@H]2C[C@H](CN)CN2)n1CCO", "relative_enthalpy_kj_per_mol": 0}
{"isomer": "COc1nnc([C@H](O)CS[C@@H]2C[C@@H](CN)CN2)n1CCO", "relative_enthalpy_kj_per_mol": 20}
{"isomer": "COc1nnc([C@H](O)CS[C@H]2C[C@@H](CN)CN2)n1CCO", "relative_enthalpy_kj_per_mol": 26}
{"isomer": "COc1nnc([C@H](O)CS[C@H]2C[C@H](CN)CN2)n1CCO", "relative_enthalpy_kj_per_mol": 37}

## C11H13NO (±2 kJ/mol)

{"isomer": "CC(C)c1cccc(OCC#N)c1", "relative_enthalpy_kj_per_mol": 0}
{"isomer": "C#CCOc1cccc(N(C)C)c1", "relative_enthalpy_kj_per_mol": 199}

## C10H10OS (±0.9 kJ/mol)

{"isomer": "C#CC[C@H](O)/C=C/c1cccs1", "relative_enthalpy_kj_per_mol": 0}
{"isomer": "C#CC[C@H](O)/C=C\\c1cccs1", "relative_enthalpy_kj_per_mol": 9}